## Conformers (calculated, gas phase, atoms numbered as in the SMILES, hydrogens last, from a machine-learned potential, ±0.4 kJ/mol)

### ONc1ccccc1/C=C/c1cscn1

conformer: shape | relative energy (kJ/mol)
1: H16-O1-N2-C3 -122°; O1-N2-C3-C4 17°; C7-C8-C9-C10 -35°; C9-C10-C11-C12 -180° | 0.0
2: H16-O1-N2-C3 123°; O1-N2-C3-C4 -26°; C7-C8-C9-C10 -153°; C9-C10-C11-C12 -178° | 0.1
3: H16-O1-N2-C3 119°; O1-N2-C3-C4 115°; C7-C8-C9-C10 -30°; C9-C10-C11-C12 -178° | 4.4
4: H16-O1-N2-C3 120°; O1-N2-C3-C4 -15°; C7-C8-C9-C10 34°; C9-C10-C11-C12 17° | 6.3

### ONc1ccccc1/C=C\c1cscn1

1: H16-O1-N2-C3 123°; O1-N2-C3-C4 -26°; C7-C8-C9-C10 103°; C9-C10-C11-C12 -11° | 0.0
2: H16-O1-N2-C3 122°; O1-N2-C3-C4 -24°; C7-C8-C9-C10 78°; C9-C10-C11-C12 9° | 0.5
3: H16-O1-N2-C3 -123°; O1-N2-C3-C4 23°; C7-C8-C9-C10 -70°; C9-C10-C11-C12 -13° | 0.5
4: H16-O1-N2-C3 123°; O1-N2-C3-C4 -12°; C7-C8-C9-C10 105°; C9-C10-C11-C12 -154°; hydrogen bond N2-H···N15 2.18 Å | 6.4
5: H16-O1-N2-C3 -123°; O1-N2-C3-C4 12°; C7-C8-C9-C10 -111°; C9-C10-C11-C12 159°; hydrogen bond N2-H···N15 2.12 Å | 6.5

### ONc1ccccc1/C=N/C1CCCC1

1: H16-O1-N2-C3 -121°; O1-N2-C3-C4 30°; C7-C8-C9-N10 -176°; C9-N10-C11-C12 124°; hydrogen bond N2-H···N10 1.96 Å | 0.0
2: H16-O1-N2-C3 122°; O1-N2-C3-C4 -30°; C7-C8-C9-N10 175°; C9-N10-C11-C12 -122°; hydrogen bond N2-H···N10 1.97 Å | 1.5
3: H16-O1-N2-C3 -121°; O1-N2-C3-C4 29°; C7-C8-C9-N10 -175°; C9-N10-C11-C12 124°; hydrogen bond N2-H···N10 1.97 Å | 1.8
4: H16-O1-N2-C3 -121°; O1-N2-C3-C4 30°; C7-C8-C9-N10 -176°; C9-N10-C11-C12 -118°; hydrogen bond N2-H···N10 1.97 Å | 2.2
5: H16-O1-N2-C3 61°; O1-N2-C3-C4 25°; C7-C8-C9-N10 -176°; C9-N10-C11-C12 -127°; hydrogen bond N2-H···N10 1.95 Å | 8.1

### ONc1ccccc1/C=N\C1CCCC1

1: H16-O1-N2-C3 121°; O1-N2-C3-C4 -17°; C7-C8-C9-N10 57°; C9-N10-C11-C12 -115° | 0.0
2: H16-O1-N2-C3 124°; O1-N2-C3-C4 -37°; C7-C8-C9-N10 112°; C9-N10-C11-C12 -118° | 0.1
3: H16-O1-N2-C3 123°; O1-N2-C3-C4 -29°; C7-C8-C9-N10 112°; C9-N10-C11-C12 130° | 0.6
4: H16-O1-N2-C3 -126°; O1-N2-C3-C4 32°; C7-C8-C9-N10 118°; C9-N10-C11-C12 131° | 0.8
5: H16-O1-N2-C3 124°; O1-N2-C3-C4 -31°; C7-C8-C9-N10 -61°; C9-N10-C11-C12 -129° | 3.4